Calculated conformers (gas phase, atoms numbered as in the SMILES, hydrogens last, machine-learned potential, ±0.1 kcal/mol):

CCc1cccc(NCCN)c1:

{"conformer": "1", "shape": "C1-C2-C3-C4 83°; C6-C7-N8-C9 20°; C7-N8-C9-C10 171°; N8-C9-C10-N11 -58°; C9-C10-N11-H26 -70°", "energy_above_the_lowest_kcal_per_mol": 0.00}
{"conformer": "2", "shape": "C1-C2-C3-C4 89°; C6-C7-N8-C9 -20°; C7-N8-C9-C10 -171°; N8-C9-C10-N11 58°; C9-C10-N11-H26 72°", "energy_above_the_lowest_kcal_per_mol": 0.01}
{"conformer": "3", "shape": "C1-C2-C3-C4 87°; C6-C7-N8-C9 162°; C7-N8-C9-C10 -172°; N8-C9-C10-N11 58°; C9-C10-N11-H26 -170°", "energy_above_the_lowest_kcal_per_mol": 0.01}
{"conformer": "4", "shape": "C1-C2-C3-C4 168°; C6-C7-N8-C9 19°; C7-N8-C9-C10 172°; N8-C9-C10-N11 -58°; C9-C10-N11-H26 -72°", "energy_above_the_lowest_kcal_per_mol": 0.80}
{"conformer": "5", "shape": "C1-C2-C3-C4 93°; C6-C7-N8-C9 165°; C7-N8-C9-C10 91°; N8-C9-C10-N11 62°; C9-C10-N11-H26 -61°", "energy_above_the_lowest_kcal_per_mol": 1.38}

CCc1cccc(NCCO)c1:

{"conformer": "1", "shape": "C1-C2-C3-C4 92°; C6-C7-N8-C9 165°; C7-N8-C9-C10 90°; N8-C9-C10-O11 57°; C9-C10-O11-H26 -50°", "energy_above_the_lowest_kcal_per_mol": 0.00}
{"conformer": "2", "shape": "C1-C2-C3-C4 88°; C6-C7-N8-C9 -17°; C7-N8-C9-C10 91°; N8-C9-C10-O11 57°; C9-C10-O11-H26 -51°", "energy_above_the_lowest_kcal_per_mol": 0.07}
{"conformer": "3", "shape": "C1-C2-C3-C4 -83°; C6-C7-N8-C9 20°; C7-N8-C9-C10 177°; N8-C9-C10-O11 -59°; C9-C10-O11-H26 174°", "energy_above_the_lowest_kcal_per_mol": 0.28}
{"conformer": "4", "shape": "C1-C2-C3-C4 85°; C6-C7-N8-C9 163°; C7-N8-C9-C10 177°; N8-C9-C10-O11 -62°; C9-C10-O11-H26 40°", "energy_above_the_lowest_kcal_per_mol": 0.37}
{"conformer": "5", "shape": "C1-C2-C3-C4 -89°; C6-C7-N8-C9 164°; C7-N8-C9-C10 176°; N8-C9-C10-O11 -62°; C9-C10-O11-H26 41°", "energy_above_the_lowest_kcal_per_mol": 0.38}